Interaction energies of CC(C)/C=C/Br and dimethyl sulfide (CSC), H···S (computed, isolated molecules, molecules kept rigid in the shapes that they have in contact, zero with the same shapes far apart, ±0.1 kcal/mol):

distance (Å)	interaction energy (kcal/mol)
2.35	-2.0
2.55	-3.9
2.75	-4.4
2.95	-4.1
3.15	-3.6
3.45	-2.8
3.75	-2.1
4.25	-1.2
4.75	-0.8
5.75	-0.3
6.75	-0.2
8.75	-0.1